# Geometry of O=C(O)[C@@H]1C[C@@H](F)CCC1=O, C7H9FO3 (calculated, isolated molecules, Å, at the energy minimum)

Rotational constants (GHz): 1.752, 0.900, 0.655

20
C7H9FO3
H -0.5799 -1.6741 0.5462
H 0.4851 -0.8061 2.5810
H -1.0028 -0.3110 -2.7864
H -0.3358 1.5340 2.5083
C 0.3629 -1.3677 -2.0311
C -0.5659 0.7685 -0.8431
O 1.0803 -2.3309 -2.0402
H -1.2714 2.4029 0.3034
C -0.5098 0.8721 1.6617
C 0.4290 -0.3757 -0.8666
C 0.3754 -1.1505 0.4629
H -1.4935 0.4179 1.7959
H 1.4195 0.0876 -0.9216
H 0.4867 2.1957 0.2955
H 1.1612 -1.9012 0.4552
O -0.4974 -1.1187 -3.0137
C 0.5241 -0.2327 1.6551
O -1.3886 0.9625 -1.7212
F 1.7905 0.3567 1.6022
C -0.4696 1.6710 0.3564